# Enthalpies of isomers (calculated, isolated molecules, 298.15 K)

## C6H10O2 (±0.4 kcal/mol)

isomer	enthalpy above the lowest of these (kcal/mol)
CCC(=O)C[C@H]1CO1	30.9
CC/C=C/CC(=O)O	0.0

## C4H4FNO (±0.17 kcal/mol)

isomer	enthalpy above the lowest of these (kcal/mol)
O=C/C=C/C=N\F	0.7
O=C/C=C/C=N/F	0.0
O=C/C=C\C=N\F	2.5
O=C/C=C\C=N/F	3.5

## C13H26N2OSi (±0.7 kcal/mol)

isomer	enthalpy above the lowest of these (kcal/mol)
C=C[C@H]1N[C@H]2CC[C@H]([Si](C)(C)C)N[C@@H]2[C@H]1CO	22.1
C=C[C@H]1CC[C@](N)([Si](C)(C)C)CC[C@@H]1C(N)=O	0.0